Reaction enthalpies from bond strengths, computed (gas phase, 298.15 K, bond dissociation enthalpies in kJ/mol, ±2 kJ/mol)

O=C1CC([N+](=O)[O-])CO1 + OO → O=C1OCC([N+](=O)[O-])C1O + O: ΔH -257 kJ/mol
  broken: C-H in O=C1CC([N+](=O)[O-])CO1 408, O-O in OO 210
  formed: C-O in O=C1OCC([N+](=O)[O-])C1O 379, H-O in O 496

NC(=O)c1ncc(Br)cn1 + S → NS + O=Cc1ncc(Br)cn1: ΔH 145 kJ/mol
  broken: N-C in NC(=O)c1ncc(Br)cn1 428, S-H in S 380
  formed: N-S in NS 279, C-H in O=Cc1ncc(Br)cn1 384

COCCC(O)CO + CCl → CCOC + OCC(O)CCl: ΔH 0 kJ/mol
  broken: C-C in COCCC(O)CO 374, C-Cl in CCl 350
  formed: C-C in CCOC 365, C-Cl in OCC(O)CCl 359